Computed positions (Å), a relaxed molecule. Atoms in the order of the SMILES, hydrogens last

24
C9H9NO5
C -0.143 -3.608 -0.006
O -0.878 -2.384 0.127
C -0.799 -1.820 1.340
O -0.202 -2.300 2.268
C -1.510 -0.487 1.367
C -0.595 0.583 0.824
C 0.375 1.163 1.642
C 1.245 2.123 1.141
C 1.163 2.516 -0.189
C 0.199 1.930 -0.991
O 0.057 2.368 -2.307
N 0.834 1.589 -3.248
O 0.696 1.978 -4.367
O 1.489 0.690 -2.803
C -0.678 0.972 -0.510
H -0.280 -3.920 -1.034
H -0.533 -4.356 0.680
H 0.908 -3.438 0.209
H -2.415 -0.549 0.768
H -1.771 -0.277 2.401
H 0.447 0.854 2.676
H 1.986 2.568 1.788
H 1.822 3.265 -0.603
H -1.413 0.538 -1.173

SMILES: COC(=O)Cc1cccc(O[N+](=O)[O-])c1